**Tautomers, calculated (isolated molecules, 298.15 K, ±0.014 to 0.04 eV)**

tautomer A: tautomer B; ΔH (A to B) (eV); ΔG (A to B) (eV); B at equilibrium (%)
- Cc1nnc(C(F)(F)N=c2[nH]ccc3ccncc23)o1: Cc1nnc(C(F)(F)Nc2nccc3ccncc23)o1; -0.004; -0.020; 69
- Cc1nnc(C(F)(F)N=c2nccc3cc[nH]cc2-3)o1: Cc1nnc(C(F)(F)Nc2nccc3ccncc23)o1; -0.819; -0.824; >99
- CC(O)=COC(O)=NCN(C)C: CC(=O)COC(=O)NCN(C)C; -1.052; -1.088; >99
- CC(O)=COC(=O)NCN(C)C: CC(=O)COC(=O)NCN(C)C; -0.415; -0.447; >99
- CC(=O)COC(O)=NCN(C)C: CC(=O)COC(=O)NCN(C)C; -0.688; -0.718; >99
- C=C(O)COC(=O)NCN(C)C: CC(=O)COC(=O)NCN(C)C; -0.401; -0.443; >99
- OCCc1cccc(OC(O)=C2CCSC2)c1: O=C(Oc1cccc(CCO)c1)C1CCSC1; -1.007; -0.992; >99
- N=C(O)C1CCCC(C(=O)O)N1: NC(=O)C1CCCC(C(=O)O)N1; -0.565; -0.572; >99
- NC(O)=C1CCCC(=C(O)O)N1: NC(=O)C1CCCC(C(=O)O)N1; -2.035; -2.006; >99
- NC(=O)C1CCCC(=C(O)O)N1: NC(=O)C1CCCC(C(=O)O)N1; -1.104; -1.044; >99
- NC(O)=C1CCCC(C(=O)O)N1: NC(=O)C1CCCC(C(=O)O)N1; -1.088; -1.073; >99
- C=C(O)c1cnc(F)nc1: CC(=O)c1cnc(F)nc1; -0.485; -0.503; >99
- C=C(O)OCC#CCNC(C)=O: CC(=O)NCC#CCOC(C)=O; -1.135; -1.165; >99
- CC(=O)OCC#CCN=C(C)O: CC(=O)NCC#CCOC(C)=O; -0.583; -0.607; >99
- C=C(O)OCC#CCN=C(C)O: CC(=O)NCC#CCOC(C)=O; -1.662; -1.748; >99
- C=C(O)NCC#CCOC(C)=O: CC(=O)NCC#CCOC(C)=O; -1.086; -1.125; >99
- NCC(=O)OCC=C(O)O: NCC(=O)OCCC(=O)O; -0.868; -0.933; >99
- N=CC(O)OCC=C(O)O: NCC(=O)OCCC(=O)O; -1.957; -2.025; >99
- NC=C(O)OCCC(=O)O: NCC(=O)OCCC(=O)O; -1.012; -1.064; >99
- NC=C(O)OCC=C(O)O: NCC(=O)OCCC(=O)O; -2.020; -2.077; >99
- C#CCCC=[N+]([O-])O: C#CCCC[N+](=O)[O-]; -0.507; -0.496; >99
- CC(O)=NCCCCON=O: CC(=O)NCCCCON=O; -0.589; -0.610; >99
- C=C(O)NCCCCON=O: CC(=O)NCCCCON=O; -1.136; -1.157; >99
- C=C(O)N=c1cc(CN)o[nH]1: CC(=O)Nc1cc(CN)on1; -1.707; -1.750; >99
- CC(O)=Nc1cc(CN)on1: CC(=O)Nc1cc(CN)on1; -0.273; -0.318; >99
- CC(=O)N=c1cc(CN)o[nH]1: CC(=O)Nc1cc(CN)on1; -0.671; -0.678; >99
- C=C(O)Nc1cc(CN)on1: CC(=O)Nc1cc(CN)on1; -1.029; -1.061; >99
- CC(=O)CP(C)C: C=C(O)CP(C)C; 0.535; 0.557; <1
- CC(O)=CP(C)C: C=C(O)CP(C)C; 0.241; 0.242; <1